## Heats of reaction (calculated, gas phase, 298.15 K, ±0.019 to 0.04 eV)

reaction,type,heat of reaction (eV),ΔG (eV)
CCN=C(COC)OC + hydrogen ([H][H]) = CCNC(COC)OC,hydrogenation of the C=N bond,-0.633,-0.286
CCN=C(COC)OC + methane (C) = CCN=COC + CCOC,exchange of groups with methane,0.144,0.032
CCN=C(COC)OC + chlorine (ClCl) = CCN=C(OC)C(Cl)OC + hydrogen chloride (Cl),chlorination of a saturated carbon,-1.337,-1.317
CCN=C(COC)OC + chlorine (ClCl) = COCC(=NC(C)Cl)OC + hydrogen chloride (Cl),chlorination of a saturated carbon,-1.399,-1.373
NCSCCl + water (O) = NCSCO + hydrogen chloride (Cl),exchange of chlorine for hydroxyl,0.105,0.168
NCSCCl + chlorine (ClCl) = NCSC(Cl)Cl + hydrogen chloride (Cl),chlorination of a saturated carbon,-1.043,-1.011
NCSCCl + chlorine (ClCl) = NC(Cl)SCCl + hydrogen chloride (Cl),chlorination of a saturated carbon,-1.359,-1.327
NCSCCl + hydrogen peroxide (OO) = NCS(=O)CCl + water (O),oxidation of the sulfur atom with hydrogen peroxide,-2.166,-2.108
CC(=O)NC=COS(C)(=O)=O + hydrogen bromide (Br) = CC(=O)NCC(Br)OS(C)(=O)=O,addition of hydrogen bromide to the C=C bond,-0.630,-0.155
CC(=O)NC=COS(C)(=O)=O + water (O) = CC(=O)NC(O)COS(C)(=O)=O,addition of water to the C=C bond,-0.615,-0.098
CC(=O)NC=COS(C)(=O)=O + hydrogen chloride (Cl) = CC(=O)NCC(Cl)OS(C)(=O)=O,addition of hydrogen chloride to the C=C bond,-0.574,-0.102
CC(=O)NC=COS(C)(=O)=O + water (O) = acetic acid (CC(=O)O) + CS(=O)(=O)OC=CN,hydrolysis of the C(=O)-N bond,0.155,0.094
OCCc1n[nH]c(C=NO)n1 + chlorine (ClCl) = ON=Cc1nc(CC(O)Cl)n[nH]1 + hydrogen chloride (Cl),chlorination of a saturated carbon,-1.505,-1.466
OCCc1n[nH]c(C=NO)n1 + methane (C) = ethanol (CCO) + Cc1n[nH]c(C=NO)n1,exchange of groups with methane,0.249,0.098
OCCc1n[nH]c(C=NO)n1 + chlorine (ClCl) = OCC(Cl)c1n[nH]c(C=NO)n1 + hydrogen chloride (Cl),chlorination of a saturated carbon,-1.169,-1.146
OCCc1n[nH]c(C=NO)n1 + hydrogen ([H][H]) = OCCc1n[nH]c(CNO)n1,hydrogenation of the C=N bond,-0.585,-0.222
O=C(OCO)c1cccc([N+](=O)[O-])c1 + nitric acid (O[N+](=O)[O-]) = O=C(OCO)c1cc([N+](=O)[O-])ccc1[N+](=O)[O-] + water (O),nitration of the aromatic ring with nitric acid,-0.867,-0.804
O=C(OCO)c1cccc([N+](=O)[O-])c1 + chlorine (ClCl) = O=C(OCO)c1cc(Cl)cc([N+](=O)[O-])c1 + hydrogen chloride (Cl),chlorination of the aromatic ring,-1.183,-1.162
O=C(OCO)c1cccc([N+](=O)[O-])c1 + 3 hydrogen ([H][H]) = Nc1cccc(C(=O)OCO)c1 + 2 water (O),reduction of the nitro group with hydrogen,-4.813,-4.675
O=C(OCO)c1cccc([N+](=O)[O-])c1 = O=COC(=O)c1cccc([N+](=O)[O-])c1 + hydrogen ([H][H]),loss of hydrogen from the alcohol,0.678,0.268
CCNc1cccc(OC)c1 + chlorine (ClCl) = CCNc1cc(Cl)cc(OC)c1 + hydrogen chloride (Cl),chlorination of the aromatic ring,-1.303,-1.282
CCNc1cccc(OC)c1 + chlorine (ClCl) = COc1cccc(NC(C)Cl)c1 + hydrogen chloride (Cl),chlorination of a saturated carbon,-1.505,-1.461
CCNc1cccc(OC)c1 + nitric acid (O[N+](=O)[O-]) = CCNc1cc(OC)cc([N+](=O)[O-])c1 + water (O),nitration of the aromatic ring with nitric acid,-1.385,-1.323
CCNc1cccc(OC)c1 + nitric acid (O[N+](=O)[O-]) = CCNc1cc(OC)ccc1[N+](=O)[O-] + water (O),nitration of the aromatic ring with nitric acid,-1.505,-1.432
C#CCC1C=C1CCO + hydrogen chloride (Cl) = C#CCC1CC1(Cl)CCO,addition of hydrogen chloride to the C=C bond,-1.637,-1.125
C#CCC1C=C1CCO + chlorine (ClCl) = C#CCC1(Cl)C=C1CCO + hydrogen chloride (Cl),chlorination of a saturated carbon,-1.517,-1.491
C#CCC1C=C1CCO + hydrogen ([H][H]) = C#CCC1CC1CCO,hydrogenation of the C=C bond,-2.249,-1.840
C#CCC1C=C1CCO + hydrogen ([H][H]) = C=CCC1C=C1CCO,hydrogenation of the C#C bond to C=C,-1.684,-1.315
N#CC1CC(C(F)(F)F)OC1=O + chlorine (ClCl) = N#CC1CC(Cl)(C(F)(F)F)OC1=O + hydrogen chloride (Cl),chlorination of a saturated carbon,-1.144,-1.108
N#CC1CC(C(F)(F)F)OC1=O + chlorine (ClCl) = N#CC1C(=O)OC(C(F)(F)F)C1Cl + hydrogen chloride (Cl),chlorination of a saturated carbon,-1.038,-1.007
N#CC1CC(C(F)(F)F)OC1=O + methane (C) = CC1CC(C#N)C(=O)O1 + fluoroform (FC(F)F),exchange of groups with methane,0.085,0.005
N#CC1CC(C(F)(F)F)OC1=O + water (O) = NC(=O)C1CC(C(F)(F)F)OC1=O,addition of water to the C≡N bond,-1.112,-0.602